**Geometry and vibrations, calculated (isolated molecules, Å, at the energy minimum)**

CN/C=C(/NO/C=N\O)c1c(CCO)sc(OC(F)(F)F)c1N, C11H15F3N4O4S

Frequencies (harmonic, cm-1): 13, 21, 28, 31, 40, 51, 56, 72, 73, 86, 111, 127, 129, 162, 174, 195, 216, 223, 234, 251, 284, 317, 327, 338, 349, 368, 374, 393, 426, 449, 456, 477, 517, 532, 557, 562, 570, 601, 627, 641, 663, 669, 678, 706, 737, 759, 771, 801, 834, 874, 884, 885, 910, 933, 945, 973, 1020, 1058, 1066, 1078, 1102, 1133, 1146, 1160, 1181, 1194, 1231, 1232, 1244, 1245, 1263, 1278, 1296, 1302, 1315, 1351, 1371, 1390, 1406, 1450, 1461, 1462, 1468, 1473, 1492, 1505, 1512, 1526, 1558, 1634, 1672, 1728, 1740, 2996, 3013, 3042, 3092, 3098, 3103, 3143, 3207, 3237, 3474, 3528, 3538, 3603, 3649, 3848
Zero-point energy: 7.674 eV
Entropy at 298.15 K (vibrations below 60 cm^-1 counted as 60): 699.5 J/(mol K)
Rotational constants (GHz): 0.342, 0.129, 0.112

38
C11H15F3N4O4S
C 1.52 -0.49 -3.19
N 0.58 -0.24 -2.11
C 0.67 -1.11 -1.01
C 0.25 -0.78 0.22
N 0.19 -1.70 1.31
O 1.03 -2.82 1.06
C 0.27 -3.93 0.91
N 0.74 -5.05 0.54
O 2.12 -4.96 0.30
C -0.25 0.57 0.54
C -1.54 0.99 0.36
C -2.73 0.21 -0.11
C -3.04 0.33 -1.61
O -2.30 -0.56 -2.41
S -1.72 2.65 0.78
C -0.05 2.76 1.20
O 0.54 3.97 1.56
C 0.44 4.30 2.87
F 0.97 3.38 3.66
F 1.10 5.43 3.04
F -0.82 4.48 3.24
C 0.63 1.59 1.03
N 1.96 1.35 1.33
H 1.32 0.21 -4.00
H 2.57 -0.39 -2.88
H 1.36 -1.50 -3.57
H 0.59 0.73 -1.81
H 1.04 -2.10 -1.23
H 0.60 -1.26 2.13
H -0.78 -3.84 1.12
H 2.34 -5.86 0.05
H -2.58 -0.85 0.12
H -3.61 0.54 0.45
H -4.08 0.07 -1.77
H -2.90 1.37 -1.92
H -1.35 -0.36 -2.36
H 2.52 2.18 1.43
H 2.39 0.68 0.71

CS(=O)(=O)c1cnccc1C(N)=O, C7H8N2O3S

Frequencies (harmonic, cm-1): 61, 80, 102, 133, 154, 202, 225, 243, 279, 325, 349, 367, 415, 440, 459, 532, 549, 558, 591, 626, 719, 756, 774, 792, 805, 864, 968, 984, 994, 1010, 1057, 1114, 1124, 1164, 1190, 1212, 1250, 1305, 1356, 1374, 1396, 1432, 1456, 1473, 1514, 1591, 1625, 1639, 1763, 3055, 3163, 3178, 3181, 3201, 3206, 3583, 3713
Zero-point energy: 4.195 eV
Entropy at 298.15 K (vibrations below 60 cm^-1 counted as 60): 453.7 J/(mol K)
Rotational constants (GHz): 0.928, 0.778, 0.502

21
C7H8N2O3S
C 2.01 1.55 -0.95
S 1.31 0.00 -1.40
O 0.26 0.24 -2.36
O 2.37 -0.90 -1.70
C 0.52 -0.58 0.08
C 1.14 -1.59 0.80
N 0.60 -2.15 1.89
C -0.60 -1.71 2.26
C -1.30 -0.72 1.59
C -0.73 -0.13 0.47
C -1.44 1.02 -0.20
N -2.60 0.69 -0.81
O -1.02 2.15 -0.11
H 2.76 1.39 -0.18
H 2.47 1.94 -1.86
H 1.21 2.21 -0.61
H 2.10 -1.97 0.48
H -1.02 -2.18 3.14
H -2.28 -0.41 1.95
H -2.75 -0.26 -1.10
H -3.02 1.41 -1.38

Clc1ccc(-c2ccco2)o1, C8H5ClO2

Frequencies (harmonic, cm-1): 54, 100, 101, 211, 270, 324, 370, 478, 538, 602, 616, 640, 696, 746, 796, 821, 853, 881, 890, 899, 956, 965, 1026, 1029, 1096, 1111, 1178, 1200, 1242, 1261, 1319, 1375, 1436, 1496, 1563, 1594, 1692, 3264, 3271, 3276, 3286, 3296
Zero-point energy: 3.026 eV
Entropy at 298.15 K (vibrations below 60 cm^-1 counted as 60): 393.7 J/(mol K)
Rotational constants (GHz): 3.187, 0.487, 0.423

16
C8H5ClO2
Cl 3.84 1.25 1.53
C 2.39 0.38 1.41
C 1.87 -0.62 2.17
C 0.61 -0.94 1.56
C 0.48 -0.11 0.49
C -0.54 0.07 -0.50
C -0.67 0.89 -1.58
C -1.93 0.57 -2.17
C -2.47 -0.42 -1.41
O -1.63 -0.74 -0.39
O 1.57 0.71 0.39
H 2.32 -1.06 3.03
H -0.10 -1.68 1.87
H 0.05 1.63 -1.90
H -2.38 1.02 -3.04
H -3.39 -0.97 -1.46

OC1C=COC=C1, C5H6O2

Frequencies (harmonic, cm-1): 110, 282, 353, 360, 500, 518, 642, 661, 779, 793, 888, 933, 953, 958, 1013, 1018, 1068, 1134, 1234, 1256, 1310, 1360, 1419, 1420, 1454, 1670, 1725, 3068, 3205, 3206, 3235, 3238, 3810
Zero-point energy: 2.825 eV
Entropy at 298.15 K (vibrations below 60 cm^-1 counted as 60): 322.6 J/(mol K)
Rotational constants (GHz): 5.093, 2.630, 1.916

13
C5H6O2
O -0.52 2.07 -0.07
C -0.01 0.90 0.57
C 1.19 0.37 -0.15
C 1.20 -0.84 -0.72
O 0.18 -1.74 -0.66
C -0.92 -1.34 0.04
C -1.05 -0.17 0.66
H -0.78 1.81 -0.96
H 0.27 1.26 1.57
H 2.06 0.99 -0.26
H 2.03 -1.24 -1.28
H -1.67 -2.12 0.05
H -1.96 0.04 1.19

Oc1ccc2ccc(C3CC3)cc2n1, C12H11NO

Frequencies (harmonic, cm-1): 51, 104, 130, 151, 214, 265, 307, 345, 365, 445, 456, 480, 482, 540, 542, 638, 647, 683, 698, 770, 788, 792, 800, 814, 832, 852, 891, 916, 936, 968, 972, 990, 997, 1050, 1058, 1075, 1131, 1134, 1168, 1187, 1206, 1215, 1233, 1245, 1277, 1312, 1372, 1391, 1402, 1427, 1476, 1493, 1496, 1523, 1559, 1631, 1660, 1674, 3146, 3149, 3171, 3174, 3184, 3189, 3190, 3224, 3232, 3245, 3783
Zero-point energy: 5.514 eV
Entropy at 298.15 K (vibrations below 60 cm^-1 counted as 60): 428.3 J/(mol K)
Rotational constants (GHz): 2.075, 0.369, 0.321

25
C12H11NO
O 0.62 -2.95 3.82
C 0.15 -1.98 3.01
C -0.90 -1.18 3.53
C -1.39 -0.19 2.74
C -0.84 0.01 1.44
C -1.29 1.02 0.56
C -0.72 1.17 -0.68
C 0.33 0.32 -1.10
C 0.95 0.47 -2.44
C 1.12 1.84 -3.05
C 0.12 0.88 -3.63
C 0.77 -0.67 -0.25
C 0.21 -0.84 1.03
N 0.69 -1.83 1.84
H 1.32 -3.39 3.32
H -1.28 -1.38 4.52
H -2.20 0.45 3.08
H -2.10 1.67 0.87
H -1.09 1.94 -1.34
H 1.74 -0.24 -2.64
H 2.03 2.02 -3.61
H 0.76 2.68 -2.49
H 0.34 0.42 -4.57
H -0.93 1.08 -3.45
H 1.58 -1.33 -0.54

CC(=O)C=C=C[C@H]1CO1, C7H8O2

Frequencies (harmonic, cm-1): 50, 51, 82, 104, 157, 193, 332, 359, 416, 473, 532, 573, 606, 772, 805, 849, 854, 903, 952, 1011, 1046, 1078, 1098, 1154, 1162, 1186, 1247, 1267, 1282, 1355, 1398, 1471, 1475, 1483, 1532, 1747, 2008, 3051, 3112, 3122, 3154, 3162, 3169, 3175, 3210
Zero-point energy: 3.609 eV
Entropy at 298.15 K (vibrations below 60 cm^-1 counted as 60): 410.0 J/(mol K)
Rotational constants (GHz): 5.106, 0.638, 0.594

17
C7H8O2
C -1.63 -1.16 1.53
C -1.37 0.15 2.22
O -1.73 0.37 3.36
C -0.65 1.21 1.47
C -0.22 1.05 0.24
C 0.22 0.84 -0.97
C 1.56 0.28 -1.26
C 1.79 -0.52 -2.46
O 2.24 0.84 -2.38
H -2.25 -1.00 0.65
H -2.13 -1.83 2.22
H -0.69 -1.61 1.20
H -0.49 2.14 2.00
H -0.40 1.09 -1.83
H 2.19 0.11 -0.39
H 0.97 -0.69 -3.15
H 2.58 -1.26 -2.46